# Conformers (calculated, gas phase, atoms numbered as in the SMILES, hydrogens last, ±0.1 kcal/mol)

## C[Si](C)(C)C[C@H](CC=O)C(=O)O

conformer: shape | ΔE (kcal/mol)
1: C1-Si2-C5-C6 43°; Si2-C5-C6-C7 -173°; C5-C6-C7-C8 177°; C6-C7-C8-O9 2°; C5-C6-C10-O11 82° | 0.00
2: C1-Si2-C5-C6 -169°; Si2-C5-C6-C7 73°; C5-C6-C7-C8 172°; C6-C7-C8-O9 -3°; C5-C6-C10-O11 100° | 0.22
3: C1-Si2-C5-C6 47°; Si2-C5-C6-C7 57°; C5-C6-C7-C8 65°; C6-C7-C8-O9 9°; C5-C6-C10-O11 131° | 1.00
4: C1-Si2-C5-C6 -170°; Si2-C5-C6-C7 -163°; C5-C6-C7-C8 161°; C6-C7-C8-O9 4°; C5-C6-C10-O11 22°; hydrogen bond O12-H···O9 1.88 Å | 1.46
5: C1-Si2-C5-C6 -54°; Si2-C5-C6-C7 -147°; C5-C6-C7-C8 -68°; C6-C7-C8-O9 -10°; C5-C6-C10-O11 -13° | 1.91

## C[Si](C)(C)C[C@H](CC=O)c1ccc(F)cc1

1: C1-Si2-C5-C6 47°; Si2-C5-C6-C7 -174°; C5-C6-C7-C8 71°; C6-C7-C8-O9 7°; C5-C6-C10-C11 59° | 0.00
2: C1-Si2-C5-C6 167°; Si2-C5-C6-C7 -176°; C5-C6-C7-C8 63°; C6-C7-C8-O9 -125°; C5-C6-C10-C11 -119° | 0.81
3: C1-Si2-C5-C6 167°; Si2-C5-C6-C7 -175°; C5-C6-C7-C8 177°; C6-C7-C8-O9 -103°; C5-C6-C10-C11 59° | 0.94
4: C1-Si2-C5-C6 164°; Si2-C5-C6-C7 -176°; C5-C6-C7-C8 61°; C6-C7-C8-O9 74°; C5-C6-C10-C11 -121° | 1.66
5: C1-Si2-C5-C6 179°; Si2-C5-C6-C7 -85°; C5-C6-C7-C8 162°; C6-C7-C8-O9 -14°; C5-C6-C10-C11 48° | 1.81

## C[Si](C)(C)C[C@H](CC=O)c1ccco1

1: C1-Si2-C5-C6 163°; Si2-C5-C6-C7 -177°; C5-C6-C7-C8 71°; C6-C7-C8-O9 8°; C5-C6-C10-C11 -124° | 0.00
2: C1-Si2-C5-C6 165°; Si2-C5-C6-C7 -178°; C5-C6-C7-C8 164°; C6-C7-C8-O9 -11°; C5-C6-C10-C11 -128° | 0.37
3: C1-Si2-C5-C6 164°; Si2-C5-C6-C7 -179°; C5-C6-C7-C8 178°; C6-C7-C8-O9 -104°; C5-C6-C10-C11 -122° | 0.96
4: C1-Si2-C5-C6 165°; Si2-C5-C6-C7 -179°; C5-C6-C7-C8 63°; C6-C7-C8-O9 -129°; C5-C6-C10-C11 -124° | 1.13
5: C1-Si2-C5-C6 -170°; Si2-C5-C6-C7 73°; C5-C6-C7-C8 69°; C6-C7-C8-O9 8°; C5-C6-C10-C11 120° | 1.80

## C[Si](C)(C)C[C@H]([SiH3])CC=O

1: C1-Si2-C5-C6 66°; Si2-C5-C6-Si7 -90°; C5-C6-C8-C9 -70°; C6-C8-C9-O10 -7° | 0.00
2: C1-Si2-C5-C6 -175°; Si2-C5-C6-Si7 -150°; C5-C6-C8-C9 -160°; C6-C8-C9-O10 6° | 0.27
3: C1-Si2-C5-C6 -46°; Si2-C5-C6-Si7 -68°; C5-C6-C8-C9 -164°; C6-C8-C9-O10 3° | 0.37
4: C1-Si2-C5-C6 -82°; Si2-C5-C6-Si7 -175°; C5-C6-C8-C9 67°; C6-C8-C9-O10 13° | 0.37
5: C1-Si2-C5-C6 -61°; Si2-C5-C6-Si7 -96°; C5-C6-C8-C9 -66°; C6-C8-C9-O10 113° | 0.62

## C[Si](C)(C)CCCC=O

1: C1-Si2-C5-C6 61°; Si2-C5-C6-C7 -178°; C5-C6-C7-C8 72°; C6-C7-C8-O9 7° | 0.00
2: C1-Si2-C5-C6 -180°; Si2-C5-C6-C7 180°; C5-C6-C7-C8 179°; C6-C7-C8-O9 0° | 0.06
3: C1-Si2-C5-C6 61°; Si2-C5-C6-C7 179°; C5-C6-C7-C8 66°; C6-C7-C8-O9 -126° | 0.66
4: C1-Si2-C5-C6 -179°; Si2-C5-C6-C7 -180°; C5-C6-C7-C8 177°; C6-C7-C8-O9 120° | 0.83
5: C1-Si2-C5-C6 159°; Si2-C5-C6-C7 65°; C5-C6-C7-C8 176°; C6-C7-C8-O9 2° | 1.27

## Cc1ccc([C@H](CC=O)COC(F)(F)F)cc1

1: C4-C5-C6-C7 64°; C5-C6-C7-C8 72°; C6-C7-C8-O9 9°; C5-C6-C10-O11 -174°; C6-C10-O11-C12 -170° | 0.00
2: C4-C5-C6-C7 -123°; C5-C6-C7-C8 166°; C6-C7-C8-O9 -5°; C5-C6-C10-O11 70°; C6-C10-O11-C12 171° | 0.04
3: C4-C5-C6-C7 59°; C5-C6-C7-C8 72°; C6-C7-C8-O9 12°; C5-C6-C10-O11 72°; C6-C10-O11-C12 -177° | 0.67
4: C4-C5-C6-C7 -133°; C5-C6-C7-C8 59°; C6-C7-C8-O9 -135°; C5-C6-C10-O11 -174°; C6-C10-O11-C12 -178° | 0.88
5: C4-C5-C6-C7 -122°; C5-C6-C7-C8 164°; C6-C7-C8-O9 -2°; C5-C6-C10-O11 -63°; C6-C10-O11-C12 173° | 0.89